# Calculated bonds broken and formed (gas phase, 298.15 K, bond dissociation enthalpies in kcal/mol, ±0.5 kcal/mol)

C#CC1CN1C=O + O → C#CO + O=CN1CC1
Broken: C-C in C#CC1CN1C=O 129.6, O-H in O 118.6
Formed: C-O in C#CO 122.4, C-H in O=CN1CC1 105.5
ΔH = 248.2 - 227.9 = 20.3 kcal/mol

COCC(=O)C=CCCN + O → NCCC=CC(=O)O + COC
Broken: C-C in COCC(=O)C=CCCN 78.0, O-H in O 118.6
Formed: C-O in NCCC=CC(=O)O 108.6, C-H in COC 96.1
ΔH = 196.6 - 204.7 = -8.1 kcal/mol

C=CCOC(=O)CC(=O)OC + C → C=CCOC(C)=O + COC(C)=O
Broken: C-C in C=CCOC(=O)CC(=O)OC 87.1, C-H in C 104.7
Formed: C-C in C=CCOC(C)=O 94.2, C-H in COC(C)=O 98.5
ΔH = 191.8 - 192.7 = -0.9 kcal/mol

CC(=O)NC(CO)CCN + [H][H] → CC(N)=O + NCCCCO
Broken: N-C in CC(=O)NC(CO)CCN 97.5, H-H in [H][H] 104.1
Formed: N-H in CC(N)=O 111.6, C-H in NCCCCO 99.7
ΔH = 201.6 - 211.3 = -9.7 kcal/mol